**Conformers, calculated (isolated molecules, atoms numbered as in the SMILES, hydrogens last, from a machine-learned potential, ±0.1 kcal/mol)**

CC(=O)[C@@H]1NC[C@H]([C@@H](F)c2nnoc2S(N)(=O)=O)N1

conformer	shape	ΔE (kcal/mol)
1	C1-C2-C4-N5 -35°; C6-C7-C8-F9 -164°; C7-C8-C10-N11 110°; O13-C14-S15-N16 159°; C14-S15-N16-H29 64°; hydrogen bond N5-H···O18 2.29 Å; hydrogen bond N16-H···N19 1.96 Å	0.00
2	C1-C2-C4-N5 -42°; C6-C7-C8-F9 175°; C7-C8-C10-N11 91°; O13-C14-S15-N16 -44°; C14-S15-N16-H29 73°; hydrogen bond N16-H···O3 2.03 Å; hydrogen bond N19-H···O18 2.07 Å	0.95
3	C1-C2-C4-N5 -149°; C6-C7-C8-F9 -51°; C7-C8-C10-N11 -33°; O13-C14-S15-N16 -66°; C14-S15-N16-H29 72°	5.32
4	C1-C2-C4-N5 -68°; C6-C7-C8-F9 62°; C7-C8-C10-N11 110°; O13-C14-S15-N16 -47°; C14-S15-N16-H29 110°; hydrogen bond N19-H···O3 2.09 Å	5.91
5	C1-C2-C4-N5 -162°; C6-C7-C8-F9 64°; C7-C8-C10-N11 104°; O13-C14-S15-N16 101°; C14-S15-N16-H29 97°	6.05

CC(=O)[C@@H]1NC[C@@H](C=O)[C@@H]2S[C@@H](Cl)C[C@@H]21

conformer	shape	ΔE (kcal/mol)
1	C1-C2-C4-N5 172°; C6-C7-C8-O9 -4°; C2 on C4 equatorial; C8 on C7 equatorial; S11 on C10 equatorial; C14 on C15 axial	0.00
2	C1-C2-C4-N5 -157°; C6-C7-C8-O9 -90°; C2 on C4 equatorial; C8 on C7 equatorial; S11 on C10 equatorial; C14 on C15 axial	1.74
3	C1-C2-C4-N5 -33°; C6-C7-C8-O9 0°; C2 on C4 equatorial; C8 on C7 equatorial; S11 on C10 equatorial; C14 on C15 axial	2.54

CC(=O)[C@@H]1NC[C@@H](C=O)[C@@H]2S[C@@H](Cl)C[C@H]21

conformer	shape	ΔE (kcal/mol)
1	C1-C2-C4-N5 -77°; C6-C7-C8-O9 1°; C2 on C4 equatorial; C8 on C7 equatorial; S11 on C10 equatorial; C14 on C15 equatorial	0.00
2	C1-C2-C4-N5 29°; C6-C7-C8-O9 -3°; C2 on C4 equatorial; C8 on C7 equatorial; S11 on C10 equatorial; C14 on C15 equatorial	0.26
3	C1-C2-C4-N5 24°; C6-C7-C8-O9 1°; C2 on C4 equatorial; C8 on C7 equatorial; S11 on C10 equatorial; C14 on C15 equatorial	1.70